## Reaction thermochemistry (computed, gas phase, 298.15 K, machine-learned potential, ±0.03 eV)

{"reaction": "NC(CO)CC(F)(F)F + C (methane) -> CCC(F)(F)F + NCCO (ethanolamine)", "type": "exchange of groups with methane", "delta_h_ev": 0.188, "delta_g_ev": 0.075}